Effects of one substituent (calculated, isolated molecules)

Length of the C-C bond

| substituent | molecule | length of the C-C bond (Å) |
| --- | --- | --- |
| H | O=CC(=O)S | 1.533 |
| nitro | O=C(S)C(=O)[N+](=O)[O-] | 1.537 |
| fluoromethyl | O=C(S)C(=O)CF | 1.542 |
| vinyl | C=CC(=O)C(=O)S | 1.548 |
| 4-methoxyphenyl | COc1ccc(C(=O)C(=O)S)cc1 | 1.552 |
| mercapto | O=C(S)C(=O)S | 1.560 |

| substituent | molecule | length of the C-C bond (Å) |
| --- | --- | --- |
| nitro | CC(C)c1cccc(C(=O)NC[N+](=O)[O-])c1 | 1.489 |
| methylsulfonyl | CC(C)c1cccc(C(=O)NCS(C)(=O)=O)c1 | 1.492 |
| cyano | CC(C)c1cccc(C(=O)NCC#N)c1 | 1.492 |
| hydroxy | CC(C)c1cccc(C(=O)NCO)c1 | 1.492 |
| bromo | CC(C)c1cccc(C(=O)NCBr)c1 | 1.492 |
| mercapto | CC(C)c1cccc(C(=O)NCS)c1 | 1.493 |
| chloro | CC(C)c1cccc(C(=O)NCCl)c1 | 1.493 |
| acetamido | CC(=O)NCNC(=O)c1cccc(C(C)C)c1 | 1.493 |
| carbamoyl | CC(C)c1cccc(C(=O)NCC(N)=O)c1 | 1.493 |
| fluoro | CC(C)c1cccc(C(=O)NCF)c1 | 1.494 |
| hydroxymethyl | CC(C)c1cccc(C(=O)NCCO)c1 | 1.494 |
| trifluoromethyl | CC(C)c1cccc(C(=O)NCC(F)(F)F)c1 | 1.494 |
| carboxy | CC(C)c1cccc(C(=O)NCC(=O)O)c1 | 1.495 |
| formyl | CC(C)c1cccc(C(=O)NCC=O)c1 | 1.495 |
| ethynyl | C#CCNC(=O)c1cccc(C(C)C)c1 | 1.495 |
| acetoxy | CC(=O)OCNC(=O)c1cccc(C(C)C)c1 | 1.495 |
| methoxycarbonyl | COC(=O)CNC(=O)c1cccc(C(C)C)c1 | 1.496 |
| methylthio | CSCNC(=O)c1cccc(C(C)C)c1 | 1.496 |
| acetyl | CC(=O)CNC(=O)c1cccc(C(C)C)c1 | 1.496 |
| amino | CC(C)c1cccc(C(=O)NCN)c1 | 1.496 |
| vinyl | C=CCNC(=O)c1cccc(C(C)C)c1 | 1.497 |
| H | CNC(=O)c1cccc(C(C)C)c1 | 1.497 |
| methoxy | COCNC(=O)c1cccc(C(C)C)c1 | 1.497 |
| methyl | CCNC(=O)c1cccc(C(C)C)c1 | 1.497 |
| cyclopropyl | CC(C)c1cccc(C(=O)NCC2CC2)c1 | 1.497 |
| ethyl | CCCNC(=O)c1cccc(C(C)C)c1 | 1.497 |
| isopropyl | CC(C)CNC(=O)c1cccc(C(C)C)c1 | 1.498 |
| aminomethyl | CC(C)c1cccc(C(=O)NCCN)c1 | 1.498 |
| dimethylamino | CC(C)c1cccc(C(=O)NCN(C)C)c1 | 1.498 |
| tert-butyl | CC(C)c1cccc(C(=O)NCC(C)(C)C)c1 | 1.499 |

Length of the N-S bond

| substituent | molecule | length of the N-S bond (Å) |
| --- | --- | --- |
| amino | NCNS(=O)(=O)CC(N)=O | 1.608 |
| hydroxymethyl | NC(=O)CS(=O)(=O)NCCO | 1.608 |
| acetamido | CC(=O)NCNS(=O)(=O)CC(N)=O | 1.612 |
| hydroxy | NC(=O)CS(=O)(=O)NCO | 1.613 |
| mercapto | NC(=O)CS(=O)(=O)NCS | 1.614 |
| formyl | NC(=O)CS(=O)(=O)NCC=O | 1.617 |
| aminomethyl | NCCNS(=O)(=O)CC(N)=O | 1.617 |
| carboxy | NC(=O)CS(=O)(=O)NCC(=O)O | 1.618 |
| tert-butyl | CC(C)(C)CNS(=O)(=O)CC(N)=O | 1.619 |
| acetyl | CC(=O)CNS(=O)(=O)CC(N)=O | 1.620 |
| ethyl | CCCNS(=O)(=O)CC(N)=O | 1.620 |
| methyl | CCNS(=O)(=O)CC(N)=O | 1.621 |
| H | CNS(=O)(=O)CC(N)=O | 1.621 |
| isopropyl | CC(C)CNS(=O)(=O)CC(N)=O | 1.621 |
| cyclopropyl | NC(=O)CS(=O)(=O)NCC1CC1 | 1.621 |
| carbamoyl | NC(=O)CNS(=O)(=O)CC(N)=O | 1.621 |
| benzyl | NC(=O)CS(=O)(=O)NCCc1ccccc1 | 1.623 |
| phenyl | NC(=O)CS(=O)(=O)NCc1ccccc1 | 1.623 |
| vinyl | C=CCNS(=O)(=O)CC(N)=O | 1.624 |
| methylthio | CSCNS(=O)(=O)CC(N)=O | 1.624 |
| acetoxy | CC(=O)OCNS(=O)(=O)CC(N)=O | 1.625 |
| trifluoromethyl | NC(=O)CS(=O)(=O)NCC(F)(F)F | 1.625 |
| dimethylamino | CN(C)CNS(=O)(=O)CC(N)=O | 1.626 |
| methylsulfonyl | CS(=O)(=O)CNS(=O)(=O)CC(N)=O | 1.627 |
| methoxycarbonyl | COC(=O)CNS(=O)(=O)CC(N)=O | 1.627 |
| methoxy | COCNS(=O)(=O)CC(N)=O | 1.627 |
| ethynyl | C#CCNS(=O)(=O)CC(N)=O | 1.628 |
| nitro | NC(=O)CS(=O)(=O)NC[N+](=O)[O-] | 1.634 |
| cyano | N#CCNS(=O)(=O)CC(N)=O | 1.636 |
| bromo | NC(=O)CS(=O)(=O)NCBr | 1.637 |
| fluoro | NC(=O)CS(=O)(=O)NCF | 1.637 |
| chloro | NC(=O)CS(=O)(=O)NCCl | 1.637 |